# Computed bond lengths and angles (gas phase, atoms numbered as in the SMILES, hydrogens last)

## O=C(Nc1ccccn1)c1ncccn1

bond,length (Å)
O1=C2,1.212
C2-N3,1.361
N3-C4,1.394
C4:C5,1.397
C5:C6,1.386
C6:C7,1.390
C7:C8,1.387
C8:N9,1.333
C2-C10,1.520
C10:N11,1.335
N11:C12,1.333
C12:C13,1.385
C13:C14,1.388
C14:N15,1.333
N9:C4,1.334
N15:C10,1.330

angle,value (degrees)
O1-C2-N3,126.0
O1-C2-C10,121.8
N3-C2-C10,112.2
C2-N3-C4,128.4
N3-C4-C5,123.5
N3-C4-N9,112.7
C5-C4-N9,123.8
C4-C5-C6,117.3
C5-C6-C7,119.8
C6-C7-C8,117.9
C7-C8-N9,123.6
C8-N9-C4,117.6
C2-C10-N11,116.9
C2-C10-N15,116.3

## O=C(Nc1cccnc1)[C@@]1(C(F)F)C[C@@H]2CCN[C@@H]2C1

bond,length (Å)
O1=C2,1.217
C2-N3,1.363
N3-C4,1.403
C4:C5,1.392
C5:C6,1.390
C6:C7,1.387
C7:N8,1.337
N8:C9,1.327
C2-C10,1.541
C10-C11,1.517
C11-F12,1.357
C11-F13,1.377
C10-C14,1.558
C14-C15,1.538
C15-C16,1.539
C16-C17,1.542
C17-N18,1.467
N18-C19,1.465
C19-C20,1.516
C9:C4,1.399
C20-C10,1.544
C19-C15,1.528

angle,value (degrees)
O1-C2-N3,123.3
O1-C2-C10,121.5
N3-C2-C10,115.1
C2-N3-C4,127.7
N3-C4-C5,125.1
N3-C4-C9,116.7
C5-C4-C9,118.2
C4-C5-C6,117.6
C5-C6-C7,119.9
C6-C7-N8,122.9
C7-N8-C9,117.2
N8-C9-C4,124.2
C2-C10-C11,113.7
C2-C10-C14,109.6

## O=C(Nc1cccnc1)[C@@]1(C(F)F)C[C@@H]2CCN[C@H]2C1

bond,length (Å)
O1=C2,1.216
C2-N3,1.363
N3-C4,1.403
C4:C5,1.392
C5:C6,1.389
C6:C7,1.387
C7:N8,1.337
N8:C9,1.327
C2-C10,1.542
C10-C11,1.519
C11-F12,1.367
C11-F13,1.359
C10-C14,1.562
C14-C15,1.515
C15-C16,1.516
C16-C17,1.552
C17-N18,1.495
N18-C19,1.452
C19-C20,1.518
C9:C4,1.398
C20-C10,1.571
C19-C15,1.510

angle,value (degrees)
O1-C2-N3,123.4
O1-C2-C10,122.4
N3-C2-C10,114.1
C2-N3-C4,127.7
N3-C4-C5,124.7
N3-C4-C9,117.0
C5-C4-C9,118.3
C4-C5-C6,117.5
C5-C6-C7,119.9
C6-C7-N8,122.9
C7-N8-C9,117.2
N8-C9-C4,124.1
C2-C10-C11,108.7
C2-C10-C14,109.8

## O=C(Nc1cccnc1)[C@@]1(C(F)F)C[C@H]2CCN[C@H]2C1

bond,length (Å)
O1=C2,1.218
C2-N3,1.362
N3-C4,1.401
C4:C5,1.394
C5:C6,1.384
C6:C7,1.390
C7:N8,1.333
N8:C9,1.335
C2-C10,1.532
C10-C11,1.517
C11-F12,1.355
C11-F13,1.369
C10-C14,1.555
C14-C15,1.537
C15-C16,1.536
C16-C17,1.543
C17-N18,1.473
N18-C19,1.472
C19-C20,1.519
C9:C4,1.400
C20-C10,1.552
C19-C15,1.528

angle,value (degrees)
O1-C2-N3,124.9
O1-C2-C10,121.9
N3-C2-C10,113.2
C2-N3-C4,127.4
N3-C4-C5,117.6
N3-C4-C9,124.3
C5-C4-C9,118.1
C4-C5-C6,119.1
C5-C6-C7,118.6
C6-C7-N8,123.0
C7-N8-C9,118.5
N8-C9-C4,122.6
C2-C10-C11,107.5
C2-C10-C14,109.5

## O=C(Nc1cccnc1)[C@@H]1C[C@@H](S)N(/C=N/O)S1

bond,length (Å)
O1=C2,1.219
C2-N3,1.354
N3-C4,1.403
C4:C5,1.392
C5:C6,1.390
C6:C7,1.387
C7:N8,1.337
N8:C9,1.327
C2-C10,1.534
C10-C11,1.529
C11-C12,1.530
C12-S13,1.813
C12-N14,1.472
N14-C15,1.382
C15=N16,1.277
N16-O17,1.413
N14-S18,1.723
C9:C4,1.399
S18-C10,1.803

angle,value (degrees)
O1-C2-N3,125.4
O1-C2-C10,118.3
N3-C2-C10,116.3
C2-N3-C4,127.6
N3-C4-C5,124.7
N3-C4-C9,116.7
C5-C4-C9,118.6
C4-C5-C6,117.4
C5-C6-C7,119.8
C6-C7-N8,123.0
C7-N8-C9,117.2
N8-C9-C4,123.9
C2-C10-C11,110.5
C2-C10-S18,116.9

## O=C(Nc1cccnc1)[C@@H]1C[C@@H](S)N(/C=N\O)S1

bond,length (Å)
O1=C2,1.217
C2-N3,1.355
N3-C4,1.403
C4:C5,1.392
C5:C6,1.389
C6:C7,1.387
C7:N8,1.337
N8:C9,1.327
C2-C10,1.537
C10-C11,1.533
C11-C12,1.542
C12-S13,1.820
C12-N14,1.468
N14-C15,1.381
C15=N16,1.280
N16-O17,1.413
N14-S18,1.729
C9:C4,1.398
S18-C10,1.797

angle,value (degrees)
O1-C2-N3,125.1
O1-C2-C10,118.9
N3-C2-C10,116.0
C2-N3-C4,127.6
N3-C4-C5,124.5
N3-C4-C9,117.1
C5-C4-C9,118.4
C4-C5-C6,117.5
C5-C6-C7,119.8
C6-C7-N8,123.0
C7-N8-C9,117.2
N8-C9-C4,124.0
C2-C10-C11,111.2
C2-C10-S18,116.3